Enthalpies of homolysis of COC1CCN(C(C)(C)C)CC1, calculated (gas phase, 298.15 K, machine-learned potential, ±0.5 kcal/mol):

| bond | radicals formed | enthalpy of homolysis (kcal/mol) |
| --- | --- | --- |
| C-N | COC1CC[N]CC1 + C[C](C)C | 75.6 |
| C-C | COC1CCN([C](C)C)CC1 + [CH3] | 80.8 |
| C-O | [CH3] + CC(C)(C)N1CCC([O])CC1 | 83.4 |
| C-O | C[O] + CC(C)(C)N1CC[CH]CC1 | 86.7 |
| C-H | COC1C[CH]N(C(C)(C)C)CC1 + [H] | 90.9 |
| C-H | CO[C]1CCN(C(C)(C)C)CC1 + [H] | 95.1 |
| C-H | [CH2]OC1CCN(C(C)(C)C)CC1 + [H] | 95.5 |
| C-H | COC1[CH]CN(C(C)(C)C)CC1 + [H] | 101.2 |
| C-H | [CH2]C(C)(C)N1CCC(OC)CC1 + [H] | 101.4 |